# Enthalpies of homolysis (calculated, gas phase, 298.15 K, from a machine-learned potential, ±0.5 kcal/mol)

## Nc1ccc(NC(=S)NCCl)cc1

{"bond": "C-N", "radicals_formed": "[NH]c1ccc(N)cc1 + S=[C]NCCl", "enthalpy_of_homolysis_kcal_per_mol": 76.8}
{"bond": "C-Cl", "radicals_formed": "[CH2]NC(=S)Nc1ccc(N)cc1 + [Cl]", "enthalpy_of_homolysis_kcal_per_mol": 78.3}
{"bond": "C-N", "radicals_formed": "[NH]C(=S)Nc1ccc(N)cc1 + [CH2]Cl", "enthalpy_of_homolysis_kcal_per_mol": 80.7}
{"bond": "N-H", "radicals_formed": "Nc1ccc([N]C(=S)NCCl)cc1 + [H]", "enthalpy_of_homolysis_kcal_per_mol": 87.5}
{"bond": "C-N", "radicals_formed": "Nc1ccc(N[C]=S)cc1 + [NH]CCl", "enthalpy_of_homolysis_kcal_per_mol": 90.4}
{"bond": "N-H", "radicals_formed": "[NH]c1ccc(NC(=S)NCCl)cc1 + [H]", "enthalpy_of_homolysis_kcal_per_mol": 91.1}
{"bond": "C-H", "radicals_formed": "Nc1ccc(NC(=S)N[CH]Cl)cc1 + [H]", "enthalpy_of_homolysis_kcal_per_mol": 94.6}
{"bond": "C-N", "radicals_formed": "Nc1cc[c]cc1 + [NH]C(=S)NCCl", "enthalpy_of_homolysis_kcal_per_mol": 95.8}
{"bond": "N-H", "radicals_formed": "Nc1ccc(NC(=S)[N]CCl)cc1 + [H]", "enthalpy_of_homolysis_kcal_per_mol": 98.5}
{"bond": "C-N", "radicals_formed": "[NH2] + S=C(NCCl)Nc1cc[c]cc1", "enthalpy_of_homolysis_kcal_per_mol": 105.5}
{"bond": "C-H", "radicals_formed": "Nc1c[c]c(NC(=S)NCCl)cc1 + [H]", "enthalpy_of_homolysis_kcal_per_mol": 112.8}
{"bond": "C-H", "radicals_formed": "Nc1[c]cc(NC(=S)NCCl)cc1 + [H]", "enthalpy_of_homolysis_kcal_per_mol": 113.5}

## O=[N+]([O-])c1cnsc1

{"bond": "C-N", "radicals_formed": "O=[N+][O-] + [c]1cnsc1", "enthalpy_of_homolysis_kcal_per_mol": 73.0}
{"bond": "C-H", "radicals_formed": "O=[N+]([O-])c1[c]nsc1 + [H]", "enthalpy_of_homolysis_kcal_per_mol": 113.5}
{"bond": "C-H", "radicals_formed": "O=[N+]([O-])c1[c]snc1 + [H]", "enthalpy_of_homolysis_kcal_per_mol": 119.4}

## CC(C)(C)C1CCC(N)CC1

{"bond": "C-C", "radicals_formed": "C[C](C)C + NC1CC[CH]CC1", "enthalpy_of_homolysis_kcal_per_mol": 83.2}
{"bond": "C-C", "radicals_formed": "[CH3] + C[C](C)C1CCC(N)CC1", "enthalpy_of_homolysis_kcal_per_mol": 85.5}
{"bond": "C-N", "radicals_formed": "CC(C)(C)C1CC[CH]CC1 + [NH2]", "enthalpy_of_homolysis_kcal_per_mol": 86.9}
{"bond": "C-H", "radicals_formed": "CC(C)(C)C1CC[C](N)CC1 + [H]", "enthalpy_of_homolysis_kcal_per_mol": 91.2}
{"bond": "C-H", "radicals_formed": "CC(C)(C)[C]1CCC(N)CC1 + [H]", "enthalpy_of_homolysis_kcal_per_mol": 97.5}
{"bond": "C-H", "radicals_formed": "CC(C)(C)C1[CH]CC(N)CC1 + [H]", "enthalpy_of_homolysis_kcal_per_mol": 98.3}
{"bond": "C-H", "radicals_formed": "CC(C)(C)C1C[CH]C(N)CC1 + [H]", "enthalpy_of_homolysis_kcal_per_mol": 99.7}
{"bond": "N-H", "radicals_formed": "CC(C)(C)C1CCC([NH])CC1 + [H]", "enthalpy_of_homolysis_kcal_per_mol": 100.7}
{"bond": "C-H", "radicals_formed": "[CH2]C(C)(C)C1CCC(N)CC1 + [H]", "enthalpy_of_homolysis_kcal_per_mol": 101.7}

## CC(=O)OC(C)CN(C)C

{"bond": "C-N", "radicals_formed": "C[N]CC(C)OC(C)=O + [CH3]", "enthalpy_of_homolysis_kcal_per_mol": 78.2}
{"bond": "C-N", "radicals_formed": "[CH2]C(C)OC(C)=O + C[N]C", "enthalpy_of_homolysis_kcal_per_mol": 80.4}
{"bond": "C-C", "radicals_formed": "C[CH]OC(C)=O + [CH2]N(C)C", "enthalpy_of_homolysis_kcal_per_mol": 80.8}
{"bond": "C-O", "radicals_formed": "CC([O])=O + C[CH]CN(C)C", "enthalpy_of_homolysis_kcal_per_mol": 90.1}
{"bond": "C-C", "radicals_formed": "CC(=O)O[CH]CN(C)C + [CH3]", "enthalpy_of_homolysis_kcal_per_mol": 90.5}
{"bond": "C-H", "radicals_formed": "CC(=O)OC(C)[CH]N(C)C + [H]", "enthalpy_of_homolysis_kcal_per_mol": 91.2}
{"bond": "C-H", "radicals_formed": "[CH2]N(C)CC(C)OC(C)=O + [H]", "enthalpy_of_homolysis_kcal_per_mol": 92.3}
{"bond": "C-C", "radicals_formed": "[CH3] + CC(CN(C)C)O[C]=O", "enthalpy_of_homolysis_kcal_per_mol": 93.6}
{"bond": "C-O", "radicals_formed": "C[C]=O + CC([O])CN(C)C", "enthalpy_of_homolysis_kcal_per_mol": 98.0}
{"bond": "C-H", "radicals_formed": "[CH2]C(=O)OC(C)CN(C)C + [H]", "enthalpy_of_homolysis_kcal_per_mol": 99.0}
{"bond": "C-H", "radicals_formed": "C[C](CN(C)C)OC(C)=O + [H]", "enthalpy_of_homolysis_kcal_per_mol": 99.6}
{"bond": "C-H", "radicals_formed": "[CH2]C(CN(C)C)OC(C)=O + [H]", "enthalpy_of_homolysis_kcal_per_mol": 102.9}

## CN(C)c1cc(CO)n[nH]1

{"bond": "C-N", "radicals_formed": "[CH3] + C[N]c1cc(CO)n[nH]1", "enthalpy_of_homolysis_kcal_per_mol": 66.1}
{"bond": "C-H", "radicals_formed": "CN(C)c1cc([CH]O)n[nH]1 + [H]", "enthalpy_of_homolysis_kcal_per_mol": 83.2}
{"bond": "C-O", "radicals_formed": "[CH2]c1cc(N(C)C)[nH]n1 + [OH]", "enthalpy_of_homolysis_kcal_per_mol": 83.8}
{"bond": "N-H", "radicals_formed": "CN(C)C1=CC(CO)=N[N]1 + [H]", "enthalpy_of_homolysis_kcal_per_mol": 86.7}
{"bond": "C-H", "radicals_formed": "[CH2]N(C)c1cc(CO)n[nH]1 + [H]", "enthalpy_of_homolysis_kcal_per_mol": 91.4}
{"bond": "C-N", "radicals_formed": "C[N]C + OCc1c[c][nH]n1", "enthalpy_of_homolysis_kcal_per_mol": 101.7}
{"bond": "C-C", "radicals_formed": "CN(C)c1c[c]n[nH]1 + [CH2]O", "enthalpy_of_homolysis_kcal_per_mol": 105.1}
{"bond": "O-H", "radicals_formed": "CN(C)c1cc(C[O])n[nH]1 + [H]", "enthalpy_of_homolysis_kcal_per_mol": 106.0}
{"bond": "C-H", "radicals_formed": "CN(C)c1[c]c(CO)n[nH]1 + [H]", "enthalpy_of_homolysis_kcal_per_mol": 120.5}

## O=Cc1cc(C(F)(F)F)no1

{"bond": "C-H", "radicals_formed": "O=[C]c1cc(C(F)(F)F)no1 + [H]", "enthalpy_of_homolysis_kcal_per_mol": 92.9}
{"bond": "C-C", "radicals_formed": "[CH]=O + FC(F)(F)c1c[c]on1", "enthalpy_of_homolysis_kcal_per_mol": 102.2}
{"bond": "C-C", "radicals_formed": "O=Cc1c[c]no1 + F[C](F)F", "enthalpy_of_homolysis_kcal_per_mol": 109.8}
{"bond": "C-H", "radicals_formed": "O=Cc1[c]c(C(F)(F)F)no1 + [H]", "enthalpy_of_homolysis_kcal_per_mol": 124.0}
{"bond": "C-F", "radicals_formed": "O=Cc1cc([C](F)F)no1 + [F]", "enthalpy_of_homolysis_kcal_per_mol": 125.3}

## OB(O)c1nc[nH]n1

{"bond": "N-H", "radicals_formed": "OB(O)C1=N[N]C=N1 + [H]", "enthalpy_of_homolysis_kcal_per_mol": 102.8}
{"bond": "O-H", "radicals_formed": "[O]B(O)c1nc[nH]n1 + [H]", "enthalpy_of_homolysis_kcal_per_mol": 113.2}
{"bond": "C-H", "radicals_formed": "OB(O)c1n[c][nH]n1 + [H]", "enthalpy_of_homolysis_kcal_per_mol": 117.7}
{"bond": "C-B", "radicals_formed": "O[B]O + [c]1nc[nH]n1", "enthalpy_of_homolysis_kcal_per_mol": 119.7}
{"bond": "B-O", "radicals_formed": "[OH] + O[B]c1nc[nH]n1", "enthalpy_of_homolysis_kcal_per_mol": 146.7}

## CC(=O)C1C(=O)OCC1C1CCC1

{"bond": "C-C", "radicals_formed": "C[C]=O + O=C1[CH]C(C2CCC2)CO1", "enthalpy_of_homolysis_kcal_per_mol": 79.5}
{"bond": "C-C", "radicals_formed": "[CH3] + O=[C]C1C(=O)OCC1C1CCC1", "enthalpy_of_homolysis_kcal_per_mol": 88.2}
{"bond": "C-H", "radicals_formed": "CC(=O)[C]1C(=O)OCC1C1CCC1 + [H]", "enthalpy_of_homolysis_kcal_per_mol": 89.9}
{"bond": "C-C", "radicals_formed": "CC(=O)C1[CH]COC1=O + [CH]1CCC1", "enthalpy_of_homolysis_kcal_per_mol": 91.3}
{"bond": "C-H", "radicals_formed": "[CH2]C(=O)C1C(=O)OCC1C1CCC1 + [H]", "enthalpy_of_homolysis_kcal_per_mol": 96.3}
{"bond": "C-H", "radicals_formed": "CC(=O)C1[C](C2CCC2)COC1=O + [H]", "enthalpy_of_homolysis_kcal_per_mol": 97.5}
{"bond": "C-H", "radicals_formed": "CC(=O)C1C(=O)O[CH]C1C1CCC1 + [H]", "enthalpy_of_homolysis_kcal_per_mol": 97.9}
{"bond": "C-H", "radicals_formed": "CC(=O)C1C(=O)OCC1[C]1CCC1 + [H]", "enthalpy_of_homolysis_kcal_per_mol": 99.0}
{"bond": "C-H", "radicals_formed": "CC(=O)C1C(=O)OCC1C1C[CH]C1 + [H]", "enthalpy_of_homolysis_kcal_per_mol": 100.0}
{"bond": "C-H", "radicals_formed": "CC(=O)C1C(=O)OCC1C1[CH]CC1 + [H]", "enthalpy_of_homolysis_kcal_per_mol": 100.5}